Conformers, calculated (isolated molecules, atoms numbered as in the SMILES, hydrogens last, from a machine-learned potential, ±0.004 eV)

CC(=O)c1cccc(C(=O)NCC(=O)O)c1

conformer: shape | ΔE (eV)
1: C1-C2-C4-C5 179°; C7-C8-C9-O10 -172°; C8-C9-N11-C12 179°; C9-N11-C12-C13 -179°; N11-C12-C13-O14 2° | 0.000
2: C1-C2-C4-C5 -1°; C7-C8-C9-O10 3°; C8-C9-N11-C12 -180°; C9-N11-C12-C13 178°; N11-C12-C13-O14 1° | 0.009
3: C1-C2-C4-C5 178°; C7-C8-C9-O10 -18°; C8-C9-N11-C12 -177°; C9-N11-C12-C13 172°; N11-C12-C13-O14 -3° | 0.015
4: C1-C2-C4-C5 -180°; C7-C8-C9-O10 -157°; C8-C9-N11-C12 -175°; C9-N11-C12-C13 -77°; N11-C12-C13-O14 -121°; hydrogen bond O15-H···O10 1.76 Å | 0.051
5: C1-C2-C4-C5 -3°; C7-C8-C9-O10 159°; C8-C9-N11-C12 -176°; C9-N11-C12-C13 172°; N11-C12-C13-O14 -4° | 0.054

CC(=O)c1cccc(C(=O)NCC2CC2)c1

1: C1-C2-C4-C5 1°; C7-C8-C9-O10 -18°; C8-C9-N11-C12 -177°; C9-N11-C12-C13 -170°; N11-C12-C13-C14 -149° | 0.000
2: C1-C2-C4-C5 1°; C7-C8-C9-O10 -17°; C8-C9-N11-C12 -175°; C9-N11-C12-C13 82°; N11-C12-C13-C14 81° | 0.001
3: C1-C2-C4-C5 178°; C7-C8-C9-O10 -159°; C8-C9-N11-C12 176°; C9-N11-C12-C13 170°; N11-C12-C13-C14 80° | 0.008
4: C1-C2-C4-C5 176°; C7-C8-C9-O10 -23°; C8-C9-N11-C12 -173°; C9-N11-C12-C13 79°; N11-C12-C13-C14 81° | 0.033

CC(=O)c1cccc(C(=O)NCF)c1

1: C1-C2-C4-C5 3°; C7-C8-C9-O10 -17°; C8-C9-N11-C12 173°; C9-N11-C12-F13 -92° | 0.000
2: C1-C2-C4-C5 -179°; C7-C8-C9-O10 156°; C8-C9-N11-C12 172°; C9-N11-C12-F13 -94° | 0.012
3: C1-C2-C4-C5 -177°; C7-C8-C9-O10 39°; C8-C9-N11-C12 12°; C9-N11-C12-F13 -98° | 0.088
4: C1-C2-C4-C5 -178°; C7-C8-C9-O10 139°; C8-C9-N11-C12 -11°; C9-N11-C12-F13 98° | 0.097
5: C1-C2-C4-C5 -3°; C7-C8-C9-O10 40°; C8-C9-N11-C12 36°; C9-N11-C12-F13 72° | 0.134